## Conformers (computed, isolated molecules, atoms numbered as in the SMILES, hydrogens last, from a machine-learned potential, ±0.4 kJ/mol)

### CN(c1cc(NCF)sn1)[C@@]1(P(C)C)CO[C@@](F)(NN)N1

conformer  shape                                                                                           ΔE (kJ/mol)
1          C1-N2-C3-C4 10°; C4-C5-N6-C7 -164°; C5-N6-C7-F8 72°; C1-N2-C11-P12 71°; N2-C11-P12-C13 65°      0.0
2          C1-N2-C3-C4 -17°; C4-C5-N6-C7 166°; C5-N6-C7-F8 -72°; C1-N2-C11-P12 -81°; N2-C11-P12-C13 -99°   2.0
3          C1-N2-C3-C4 146°; C4-C5-N6-C7 151°; C5-N6-C7-F8 -66°; C1-N2-C11-P12 -63°; N2-C11-P12-C13 -172°  3.4
4          C1-N2-C3-C4 14°; C4-C5-N6-C7 -167°; C5-N6-C7-F8 72°; C1-N2-C11-P12 75°; N2-C11-P12-C13 63°      7.4
5          C1-N2-C3-C4 -172°; C4-C5-N6-C7 -1°; C5-N6-C7-F8 67°; C1-N2-C11-P12 71°; N2-C11-P12-C13 -70°     14.3

### CN(c1cc(NCF)sn1)[C@@]1(P(C)C)CO[C@](F)(NN)N1

conformer  shape                                                                                          ΔE (kJ/mol)
1          C1-N2-C3-C4 19°; C4-C5-N6-C7 -170°; C5-N6-C7-F8 72°; C1-N2-C11-P12 80°; N2-C11-P12-C13 179°    0.0
2          C1-N2-C3-C4 -175°; C4-C5-N6-C7 4°; C5-N6-C7-F8 -68°; C1-N2-C11-P12 100°; N2-C11-P12-C13 -69°   4.3
3          C1-N2-C3-C4 23°; C4-C5-N6-C7 1°; C5-N6-C7-F8 -69°; C1-N2-C11-P12 70°; N2-C11-P12-C13 74°       7.0
4          C1-N2-C3-C4 24°; C4-C5-N6-C7 -167°; C5-N6-C7-F8 72°; C1-N2-C11-P12 63°; N2-C11-P12-C13 75°     14.0
5          C1-N2-C3-C4 -71°; C4-C5-N6-C7 -169°; C5-N6-C7-F8 72°; C1-N2-C11-P12 169°; N2-C11-P12-C13 -72°  16.7

### COC(=O)[C@@H]1O[C@@]1(SC)[N+](=O)[O-]

conformer  shape                                                                      ΔE (kJ/mol)
1          C1-O2-C3-O4 -3°; O2-C3-C5-O6 -22°; O6-C7-S8-C9 -152°; O6-C7-N10-O11 -150°  0.0
2          C1-O2-C3-O4 1°; O2-C3-C5-O6 170°; O6-C7-S8-C9 63°; O6-C7-N10-O11 -137°     1.8
3          C1-O2-C3-O4 -1°; O2-C3-C5-O6 168°; O6-C7-S8-C9 -153°; O6-C7-N10-O11 -150°  4.5
4          C1-O2-C3-O4 175°; O2-C3-C5-O6 163°; O6-C7-S8-C9 56°; O6-C7-N10-O11 -61°    33.4

19
COC(=O)[C@@H]1O[C@@]1(SC)[N+](=O)[O-] conformer 1, 0.0 kJ/mol
C -2.394 1.781 -1.230
O -0.996 1.454 -1.273
C -0.450 1.240 -0.087
O -1.007 1.345 0.976
C 0.997 0.853 -0.172
O 1.490 0.304 -1.392
C 1.330 -0.569 -0.323
S 0.122 -1.843 -0.491
C -0.309 -2.072 1.249
N 2.668 -0.965 0.293
O 2.743 -2.069 0.798
O 3.546 -0.126 0.256
H -2.550 2.680 -0.642
H -2.685 1.935 -2.262
H -2.951 0.958 -0.790
H 1.693 1.487 0.362
H 0.513 -2.535 1.784
H -0.590 -1.121 1.696
H -1.170 -2.736 1.248

19
COC(=O)[C@@H]1O[C@@]1(SC)[N+](=O)[O-] conformer 2, 1.8 kJ/mol
C -3.264 -0.568 -1.277
O -2.298 -0.608 -0.215
C -1.510 0.469 -0.148
O -1.566 1.424 -0.868
C -0.555 0.300 1.001
O 0.498 1.249 1.084
C 0.843 -0.062 0.741
S 1.439 -0.449 -0.863
C 2.957 0.525 -0.837
N 1.554 -0.744 1.913
O 2.540 -1.408 1.659
O 1.083 -0.549 3.018
H -3.926 0.284 -1.146
H -2.759 -0.488 -2.236
H -3.812 -1.499 -1.205
H -0.980 -0.004 1.949
H 3.661 0.108 -0.123
H 3.370 0.459 -1.840
H 2.726 1.561 -0.610

19
COC(=O)[C@@H]1O[C@@]1(SC)[N+](=O)[O-] conformer 3, 4.5 kJ/mol
C -2.618 0.684 1.387
O -1.236 0.301 1.293
C -0.447 1.233 0.742
O -0.809 2.297 0.333
C 0.969 0.733 0.742
O 1.897 1.474 -0.037
C 1.554 0.215 -0.505
S 0.706 0.128 -2.047
C -0.188 -1.424 -1.814
N 2.675 -0.800 -0.279
O 2.763 -1.718 -1.072
O 3.372 -0.623 0.701
H -3.024 0.859 0.395
H -3.117 -0.147 1.870
H -2.712 1.590 1.978
H 1.357 0.351 1.678
H -0.895 -1.477 -2.637
H 0.491 -2.269 -1.853
H -0.736 -1.408 -0.874

19
COC(=O)[C@@H]1O[C@@]1(SC)[N+](=O)[O-] conformer 4, 33.4 kJ/mol
C -0.148 0.474 2.752
O -1.340 0.986 2.142
C -1.337 1.278 0.833
O -2.331 1.614 0.264
C 0.004 1.196 0.144
O -0.033 1.129 -1.286
C 0.397 0.001 -0.594
S -0.549 -1.488 -0.620
C -0.617 -1.734 -2.409
N 1.875 -0.235 -0.735
O 2.288 -0.424 -1.864
O 2.532 -0.252 0.294
H 0.641 1.222 2.768
H -0.431 0.228 3.768
H 0.202 -0.423 2.245
H 0.799 1.815 0.545
H -1.284 -2.578 -2.561
H -1.033 -0.848 -2.879
H 0.367 -1.960 -2.806

### COC(=O)[C@@H]1O[C@]1(SC)[N+](=O)[O-]

conformer  shape                                                                     ΔE (kJ/mol)
1          C1-O2-C3-O4 -4°; O2-C3-C5-O6 16°; O6-C7-S8-C9 -65°; O6-C7-N10-O11 50°     0.0
2          C1-O2-C3-O4 3°; O2-C3-C5-O6 -165°; O6-C7-S8-C9 -64°; O6-C7-N10-O11 50°    1.6
3          C1-O2-C3-O4 -4°; O2-C3-C5-O6 16°; O6-C7-S8-C9 151°; O6-C7-N10-O11 44°     4.0
4          C1-O2-C3-O4 2°; O2-C3-C5-O6 -163°; O6-C7-S8-C9 153°; O6-C7-N10-O11 -140°  6.7

19
COC(=O)[C@@H]1O[C@]1(SC)[N+](=O)[O-] conformer 1, 0.0 kJ/mol
C 1.013 2.711 1.659
O 0.699 1.358 1.292
C -0.569 1.018 1.475
O -1.423 1.701 1.973
C -0.870 -0.360 0.962
O 0.231 -1.246 0.683
C -0.499 -0.765 -0.393
S -1.493 -1.860 -1.358
C -0.168 -2.884 -2.037
N 0.261 0.221 -1.236
O 1.372 -0.117 -1.598
O -0.321 1.251 -1.529
H 0.778 2.877 2.706
H 0.441 3.399 1.042
H 2.074 2.818 1.475
H -1.741 -0.820 1.409
H 0.448 -2.317 -2.728
H 0.434 -3.293 -1.231
H -0.667 -3.692 -2.567

19
COC(=O)[C@@H]1O[C@]1(SC)[N+](=O)[O-] conformer 2, 1.6 kJ/mol
C 1.466 -0.108 -3.460
O 0.559 -0.620 -2.471
C 0.178 0.278 -1.563
O 0.487 1.436 -1.546
C -0.696 -0.386 -0.537
O -1.454 0.508 0.294
C -0.412 -0.190 0.883
S -0.744 -1.425 2.101
C -1.479 -0.351 3.355
N 0.762 0.677 1.247
O 0.516 1.689 1.875
O 1.862 0.255 0.937
H 0.993 0.695 -4.018
H 1.693 -0.947 -4.106
H 2.364 0.267 -2.977
H -1.202 -1.293 -0.838
H -0.742 0.337 3.757
H -2.318 0.192 2.929
H -1.832 -1.015 4.140

19
COC(=O)[C@@H]1O[C@]1(SC)[N+](=O)[O-] conformer 3, 4.0 kJ/mol
C -1.583 -0.782 2.666
O -0.587 -0.055 1.929
C 0.281 -0.816 1.277
O 0.333 -2.017 1.306
C 1.220 -0.016 0.426
O 1.341 1.402 0.666
C 0.726 1.005 -0.502
S 1.517 1.409 -2.036
C 0.931 0.022 -3.035
N -0.758 1.257 -0.526
O -1.154 2.326 -0.118
O -1.434 0.359 -1.011
H -2.175 -1.386 1.983
H -1.107 -1.424 3.401
H -2.193 -0.026 3.144
H 2.140 -0.527 0.174
H 1.209 -0.922 -2.573
H 1.437 0.121 -3.992
H -0.143 0.071 -3.178

19
COC(=O)[C@@H]1O[C@]1(SC)[N+](=O)[O-] conformer 4, 6.7 kJ/mol
C 0.585 -0.976 -3.119
O 0.248 -1.241 -1.748
C -0.689 -0.429 -1.252
O -1.253 0.439 -1.854
C -0.915 -0.750 0.195
O -2.133 -0.230 0.757
C -0.949 0.336 1.179
S -0.519 0.139 2.887
C 1.279 0.241 2.764
N -0.720 1.734 0.672
O 0.431 1.981 0.335
O -1.655 2.501 0.694
H -0.288 -1.119 -3.750
H 1.363 -1.688 -3.368
H 0.943 0.044 -3.222
H -0.627 -1.736 0.535
H 1.658 -0.516 2.083
H 1.594 1.229 2.444
H 1.647 0.043 3.768

### O=S(=O)(N[C@@H]1CC[C@@H]2CO[C@H]2N1)C1CCCC1

conformer  shape                                                                                                                                                 ΔE (kJ/mol)
1          O1-S2-N4-C5 9°; S2-N4-C5-C6 -170°; O1-S2-C13-C14 63°; N4 on C5 axial; C9 on C8 equatorial; O10 on C11 equatorial                                      0.0
2          O1-S2-N4-C5 -10°; S2-N4-C5-C6 -167°; O1-S2-C13-C14 -64°; N4 on C5 axial; C9 on C8 equatorial; O10 on C11 equatorial; hydrogen bond N12-H···O1 2.26 Å  1.5
3          O1-S2-N4-C5 -114°; S2-N4-C5-C6 -80°; O1-S2-C13-C14 -180°; N4 on C5 axial; C9 on C8 equatorial; O10 on C11 equatorial                                  7.5
4          O1-S2-N4-C5 -111°; S2-N4-C5-C6 -81°; O1-S2-C13-C14 62°; N4 on C5 axial; C9 on C8 equatorial; O10 on C11 equatorial                                    8.3
5          O1-S2-N4-C5 14°; S2-N4-C5-C6 -88°; O1-S2-C13-C14 -52°; N4 on C5 axial; C9 on C8 equatorial; O10 on C11 equatorial                                     8.5

### O=S(=O)(N[C@@H]1CC[C@H]2CO[C@H]2N1)C1CCCC1

conformer  shape                                                   ΔE (kJ/mol)
1          O1-S2-N4-C5 1°; S2-N4-C5-C6 -168°; O1-S2-C13-C14 -67°   0.0
2          O1-S2-N4-C5 -15°; S2-N4-C5-C6 -166°; O1-S2-C13-C14 53°  3.8
3          O1-S2-N4-C5 155°; S2-N4-C5-C6 -78°; O1-S2-C13-C14 -72°  6.0
4          O1-S2-N4-C5 131°; S2-N4-C5-C6 -75°; O1-S2-C13-C14 169°  6.5